Distorted molecules: calculated positions (Å), displacements from the relaxed shape (Å), forces (eV/Å, ±0.009) and work on the way back, half of force times distance (eV); atoms in the order of the SMILES, hydrogens last

CC(=O)/C=C\C(=O)OCO

atom x y z dx dy dz Fx Fy Fz work
C1 -2.385 -1.239 0.141 0.000 0.000 0.000 -0.608 -0.015 0.175 0.000
C2 -2.101 -0.074 -0.762 0.000 0.000 0.000 0.703 -3.129 -0.972 0.000
O3 -2.347 -0.071 -1.946 0.000 0.000 0.000 -0.470 0.264 -0.269 0.000
C4 -1.375 0.966 -0.166 0.228 -0.227 -0.047 -11.936 4.359 -0.558 1.842
C5 -0.338 1.468 0.203 0.000 0.000 0.000 8.770 1.341 1.992 0.000
C6 0.748 0.495 -0.020 0.000 0.000 0.000 1.538 0.133 0.239 0.000
O7 0.596 -0.623 -0.466 0.000 0.000 0.000 0.021 0.068 0.043 0.000
O8 1.938 0.994 0.333 0.000 0.000 0.000 0.195 -0.151 -0.034 0.000
C9 3.042 0.098 0.081 0.000 0.000 0.000 0.049 0.075 0.020 0.000
O10 3.007 -1.017 0.888 0.000 0.000 0.000 -0.027 -0.036 -0.006 0.000
H11 -2.680 -2.098 -0.455 0.000 0.000 0.000 -0.038 0.028 0.002 0.000
H12 -1.506 -1.472 0.738 0.000 0.000 0.000 0.013 0.025 -0.057 0.000
H13 -3.194 -0.970 0.823 0.000 0.000 0.000 -0.012 -0.103 0.038 0.000
H14 -2.362 1.950 0.038 0.000 0.000 0.000 2.262 -2.817 -0.585 0.000
H15 -0.059 2.425 0.617 0.000 0.000 0.000 -0.485 -0.034 -0.035 0.000
H16 3.019 -0.152 -0.979 0.000 0.000 0.000 -0.004 -0.010 -0.002 0.000
H17 3.921 0.676 0.337 0.000 0.000 0.000 0.013 -0.011 -0.007 0.000
H18 2.307 -1.583 0.545 0.000 0.000 0.000 0.018 0.011 0.016 0.000

Sum of the work: 1.842 eV. Energy above the relaxed shape: 2.288 eV

CC/C=C/[C@H]1C[C@@H]1CC(C)=O

atom x y z dx dy dz Fx Fy Fz work
C1 -3.756 -1.533 0.243 0.020 0.000 -0.021 -1.236 -0.122 0.611 0.019
C2 -2.471 -2.274 0.421 -0.033 -0.018 0.026 1.827 0.237 -1.874 0.057
C3 -1.257 -1.358 0.137 0.024 -0.015 0.001 -0.673 -0.355 0.414 0.005
C4 -0.381 -1.536 -0.868 0.017 -0.033 -0.016 -0.213 1.293 1.235 0.033
C5 0.756 -0.581 -1.110 0.018 0.004 0.000 -0.433 -1.634 0.053 0.007
C6 0.677 0.410 -2.235 -0.004 0.003 0.013 0.331 -0.012 -0.721 0.005
C7 0.642 0.845 -0.805 0.017 -0.036 0.018 -1.002 1.497 0.279 0.033
C8 1.785 1.614 -0.209 -0.003 0.000 0.018 0.206 -0.082 -1.096 0.010
C9 1.736 1.619 1.273 -0.036 -0.004 -0.016 1.047 0.480 1.045 0.028
C10 2.987 2.170 1.978 -0.018 0.004 0.013 0.119 0.072 -2.211 0.015
O11 0.777 1.230 1.892 -0.041 0.000 -0.029 -0.276 -0.120 0.218 -0.002
H12 -4.584 -2.202 0.534 0.024 -0.004 0.041 0.108 0.284 -0.391 0.007
H13 -3.825 -0.700 0.935 0.002 -0.015 -0.011 0.091 0.291 0.016 0.002
H14 -3.921 -1.153 -0.770 -0.012 0.002 -0.021 0.143 -0.196 0.162 0.003
H15 -2.437 -3.108 -0.310 -0.039 -0.008 -0.015 0.044 0.274 0.471 0.005
H16 -2.368 -2.690 1.403 -0.016 -0.025 -0.002 -0.097 -0.193 0.625 -0.003
H17 -1.170 -0.503 0.838 -0.002 -0.010 0.036 0.144 -0.465 -0.609 0.009
H18 -0.484 -2.391 -1.493 0.006 -0.029 0.017 0.044 -0.504 -0.527 -0.003
H19 1.713 -1.047 -0.914 -0.006 -0.031 0.030 0.229 0.152 -0.196 0.006
H20 -0.223 0.442 -2.843 0.010 -0.006 -0.021 0.049 -0.009 0.343 0.003
H21 1.577 0.597 -2.807 -0.010 0.012 0.002 0.036 0.010 0.093 0.000
H22 -0.339 1.197 -0.455 0.003 -0.013 0.017 0.516 -0.303 -0.131 -0.002
H23 1.825 2.659 -0.554 0.018 0.000 0.000 -0.276 -0.141 0.107 0.002
H24 2.743 1.215 -0.565 0.007 0.031 0.001 -0.049 -0.120 0.216 0.002
H25 3.836 1.511 1.756 -0.015 0.003 -0.005 -0.190 0.093 0.087 -0.001
H26 2.850 2.247 3.010 0.007 0.016 -0.026 -0.308 0.068 1.543 0.021
H27 3.250 3.159 1.551 -0.008 0.012 -0.012 -0.182 -0.496 0.236 0.004

Sum of the work: 0.266 eV. Energy above the relaxed shape: 0.268 eV

CC(C)C(O)(O)COC(F)(F)F

atom x y z dx dy dz Fx Fy Fz work
C1 1.945 0.196 -1.976 0.072 0.023 -0.017 1.906 -3.930 -0.986 -0.032
C2 0.656 -0.346 -1.402 0.037 0.007 -0.132 7.989 -2.414 10.366 0.545
C3 0.719 -1.865 -0.782 -0.061 -0.037 0.138 7.939 3.875 -7.589 0.837
C4 0.197 0.574 -0.110 -0.083 0.082 -0.072 4.905 -1.328 2.449 0.346
O5 1.395 0.510 0.748 0.077 0.012 -0.167 -21.624 -19.550 2.839 1.187
O6 0.092 1.879 -0.442 0.068 0.087 0.058 -2.514 1.762 0.037 0.008
C7 -0.992 0.042 0.796 -0.056 0.103 0.105 2.616 -7.099 -9.554 0.940
O8 -1.406 0.882 1.584 -0.036 -0.083 -0.012 -0.871 6.926 6.902 0.313
C9 -2.359 0.605 2.584 0.046 -0.032 0.208 0.622 -6.558 -14.683 1.408
F10 -2.680 1.621 2.966 0.024 -0.058 -0.163 -2.985 11.128 7.969 1.008
F11 -2.234 -0.433 3.205 -0.098 -0.034 0.030 1.161 -3.106 3.971 -0.055
F12 -3.406 0.318 1.597 0.086 0.015 -0.073 -1.135 -1.082 1.149 0.099
H13 2.895 -0.112 -1.285 0.141 -0.126 0.048 -2.390 0.847 -1.572 0.260
H14 2.117 -0.459 -3.028 0.080 -0.090 -0.140 -0.251 2.155 2.547 0.285
H15 1.901 1.258 -2.115 0.113 0.025 0.073 0.117 0.349 -0.361 0.002
H16 -0.123 -0.139 -1.765 0.102 0.095 0.189 -10.662 1.803 -7.469 1.164
H17 1.045 -2.357 -1.899 -0.047 0.027 -0.097 -0.792 0.511 2.777 0.109
H18 -0.038 -2.396 -0.531 0.108 -0.120 0.032 -5.148 -2.736 2.187 0.079
H19 1.694 -1.971 -0.259 0.152 -0.016 -0.107 -1.182 0.076 0.267 0.105
H20 1.949 0.987 0.717 -0.090 -0.023 0.178 20.296 18.795 -2.202 1.325
H21 -0.574 2.298 0.176 -0.242 0.006 -0.066 1.187 -0.542 -0.981 0.113
H22 -0.793 -0.912 1.295 -0.126 0.039 0.042 0.552 -0.143 -0.672 0.052
H23 -1.670 -0.196 -0.213 0.061 0.080 -0.193 0.268 0.259 2.606 0.233

Sum of the work: 10.331 eV. Energy above the relaxed shape: 10.343 eV